Computed geometry and vibrations (gas phase, Å, at the energy minimum)

C[C@H]1CSO[C@H]1N, C4H9NOS:

Harmonic vibrations (cm^-1): 56, 193, 235, 303, 338, 352, 388, 505, 559, 654, 732, 764, 812, 862, 885, 925, 968, 1052, 1063, 1091, 1162, 1217, 1242, 1272, 1303, 1345, 1374, 1411, 1449, 1499, 1510, 1520, 1674, 3036, 3041, 3072, 3080, 3121, 3122, 3132, 3529, 3615
Zero-point energy: 85.0 kcal/mol
Entropy at 298.15 K (vibrations below 60 cm^-1 counted as 60): 354.2 J/(mol K)
Rotational constants (GHz): 3.292, 2.094, 1.524

16
C4H9NOS
H 1.0599 -1.2264 0.4308
C -0.2767 0.0706 1.5101
H 0.9300 2.0338 0.3287
H -0.6039 -0.6827 2.2248
H -1.6843 -1.7007 0.3251
H 1.6742 2.0941 -1.1257
H -1.1179 0.7346 1.3102
C 0.1946 -0.5963 0.2254
C -0.9226 -1.4390 -0.4053
C 0.5812 0.4316 -0.8424
S -1.6235 -0.3752 -1.7185
H 1.0782 -0.0689 -1.6783
H 0.5238 0.6424 1.9775
N 1.4097 1.4812 -0.3680
O -0.6814 0.9458 -1.3251
H -0.5414 -2.3449 -0.8694

C[C@H]1CSO[C@@H]1N, C4H9NOS:

Harmonic vibrations (cm^-1): 48, 194, 237, 267, 311, 372, 392, 486, 541, 566, 739, 764, 834, 859, 908, 937, 988, 1030, 1092, 1129, 1167, 1209, 1239, 1274, 1333, 1354, 1371, 1413, 1446, 1500, 1504, 1511, 1671, 3026, 3037, 3046, 3070, 3113, 3126, 3130, 3519, 3610
Zero-point energy: 84.9 kcal/mol
Entropy at 298.15 K (vibrations below 60 cm^-1 counted as 60): 356.5 J/(mol K)
Rotational constants (GHz): 3.151, 2.096, 1.357

16
C4H9NOS
H 1.4600 -0.7555 -0.3001
S 1.6400 1.7714 0.7125
C 0.0609 1.0983 1.3278
H -0.6502 1.8938 1.5351
H 1.1254 -0.6971 -2.6111
O 1.3907 1.2324 -0.8465
H -1.8682 -0.9539 1.3770
C -0.4335 0.1698 0.2090
C 0.7437 -0.0535 -0.7388
C -1.0114 -1.1348 0.7296
H -0.2615 -1.6778 1.3063
N 0.3312 -0.5275 -2.0110
H -1.1903 0.7026 -0.3722
H -1.3289 -1.7654 -0.0988
H -0.2685 0.1498 -2.4634
H 0.2606 0.5475 2.2447